Conformers, computed (isolated molecules, atoms numbered as in the SMILES, hydrogens last, from a machine-learned potential, ±0.4 kJ/mol)

C[C@@H](CO)CC[C@@H]1CO[C@@]2(F)[C@@H](Cl)[C@H]([N+](=O)[O-])C[C@@]2(C)C1:

conformer,shape,energy above the lowest (kJ/mol)
1,C1-C2-C3-O4 69°; C2-C3-O4-H28 -174°; C1-C2-C5-C6 177°; C2-C5-C6-C7 -179°; C5-C6-C7-C8 -176°; C6 on C7 equatorial; F11 on C10 axial; C12 on C10 equatorial; C18 on C19 axial; C20 on C19 equatorial,0.0
2,C1-C2-C3-O4 69°; C2-C3-O4-H28 -69°; C1-C2-C5-C6 -178°; C2-C5-C6-C7 -56°; C5-C6-C7-C8 -59°; C6 on C7 equatorial; F11 on C10 axial; C12 on C10 equatorial; C18 on C19 axial; C20 on C19 equatorial,1.0
3,C1-C2-C3-O4 -60°; C2-C3-O4-H28 -67°; C1-C2-C5-C6 62°; C2-C5-C6-C7 172°; C5-C6-C7-C8 -175°; C6 on C7 equatorial; F11 on C10 axial; C12 on C10 equatorial; C18 on C19 axial; C20 on C19 equatorial,1.2
4,C1-C2-C3-O4 63°; C2-C3-O4-H28 -73°; C1-C2-C5-C6 56°; C2-C5-C6-C7 56°; C5-C6-C7-C8 179°; C6 on C7 equatorial; F11 on C10 axial; C12 on C10 equatorial; C18 on C19 axial; C20 on C19 equatorial,1.4
5,C1-C2-C3-O4 -62°; C2-C3-O4-H28 71°; C1-C2-C5-C6 66°; C2-C5-C6-C7 174°; C5-C6-C7-C8 -175°; C6 on C7 equatorial; F11 on C10 axial; C12 on C10 equatorial; C18 on C19 axial; C20 on C19 equatorial,1.8

C[C@@H](CO)CCOC(=O)[C@H](O)CC1CCCC1:

conformer,shape,energy above the lowest (kJ/mol)
1,C1-C2-C3-O4 69°; C2-C3-O4-H24 -174°; C1-C2-C5-C6 -176°; C2-C5-C6-O7 -51°; C5-C6-O7-C8 -80°; hydrogen bond O11-H···O9 2.04 Å,0.0
2,C1-C2-C3-O4 -175°; C2-C3-O4-H24 175°; C1-C2-C5-C6 162°; C2-C5-C6-O7 -175°; C5-C6-O7-C8 81°; hydrogen bond O11-H···O9 2.04 Å,3.1
3,C1-C2-C3-O4 -65°; C2-C3-O4-H24 176°; C1-C2-C5-C6 -52°; C2-C5-C6-O7 -68°; C5-C6-O7-C8 173°; hydrogen bond O11-H···O9 2.05 Å,3.5
4,C1-C2-C3-O4 61°; C2-C3-O4-H24 89°; C1-C2-C5-C6 171°; C2-C5-C6-O7 -76°; C5-C6-O7-C8 99°; hydrogen bond O11-H···O9 2.06 Å,6.2
5,C1-C2-C3-O4 180°; C2-C3-O4-H24 173°; C1-C2-C5-C6 -81°; C2-C5-C6-O7 61°; C5-C6-O7-C8 81°; hydrogen bond O11-H···O9 2.01 Å,7.9

C[C@@H](CO)CN(/C(Cl)=N\O)[C@@]1(S(N)(=O)=O)CCC[C@@H](C#CF)C1:

conformer,shape,energy above the lowest (kJ/mol)
1,C1-C2-C3-O4 -179°; C2-C3-O4-H30 4°; C1-C2-C5-N6 -89°; C2-C5-N6-C7 68°; C5-N6-C7-Cl8 50°; hydrogen bond O4-H···O15 2.09 Å; hydrogen bond N13-H···O4 1.95 Å,0.0
2,C1-C2-C3-O4 63°; C2-C3-O4-H30 147°; C1-C2-C5-N6 -171°; C2-C5-N6-C7 99°; C5-N6-C7-Cl8 -119°; N6 on C11 equatorial; S12 on C11 axial; C20 on C19 equatorial; hydrogen bond N13-H···O10 2.02 Å,0.8
3,C1-C2-C3-O4 -178°; C2-C3-O4-H30 172°; C1-C2-C5-N6 63°; C2-C5-N6-C7 58°; C5-N6-C7-Cl8 53°; N6 on C11 equatorial; S12 on C11 axial; C20 on C19 equatorial,10.5
4,C1-C2-C3-O4 -64°; C2-C3-O4-H30 -76°; C1-C2-C5-N6 161°; C2-C5-N6-C7 126°; C5-N6-C7-Cl8 58°; N6 on C11 equatorial; S12 on C11 axial; C20 on C19 equatorial; hydrogen bond O10-H···O15 2.08 Å; hydrogen bond N13-H···O10 2.19 Å,16.8
5,C1-C2-C3-O4 64°; C2-C3-O4-H30 -172°; C1-C2-C5-N6 176°; C2-C5-N6-C7 -60°; C5-N6-C7-Cl8 119°,17.9

C[C@@H](CO)N(C(=O)C1CCCCC1)c1ccc2nnccc2c1:

conformer,shape,energy above the lowest (kJ/mol)
1,C1-C2-C3-O4 171°; C2-C3-O4-H30 36°; C1-C2-N5-C6 148°; C2-N5-C6-O7 -1°; N5-C6-C8-C9 -146°; C6 on C8 equatorial; hydrogen bond O4-H···O7 2.10 Å,0.0
2,C1-C2-C3-O4 172°; C2-C3-O4-H30 37°; C1-C2-N5-C6 149°; C2-N5-C6-O7 -3°; N5-C6-C8-C9 -146°; C6 on C8 equatorial; hydrogen bond O4-H···O7 2.12 Å,1.2
3,C1-C2-C3-O4 57°; C2-C3-O4-H30 -75°; C1-C2-N5-C6 155°; C2-N5-C6-O7 0°; N5-C6-C8-C9 -129°; C6 on C8 axial,23.3
4,C1-C2-C3-O4 -65°; C2-C3-O4-H30 -73°; C1-C2-N5-C6 153°; C2-N5-C6-O7 -1°; N5-C6-C8-C9 -156°; C6 on C8 axial,23.4
5,C1-C2-C3-O4 -61°; C2-C3-O4-H30 77°; C1-C2-N5-C6 148°; C2-N5-C6-O7 -2°; N5-C6-C8-C9 -158°; C6 on C8 axial,28.5

C[C@@H](CO)N(Cc1nscc1N)c1ccc2nscc2c1C(=O)O:

conformer,shape,energy above the lowest (kJ/mol)
1,C1-C2-C3-O4 66°; C2-C3-O4-H31 92°; C1-C2-N5-C6 179°; C2-N5-C6-C7 126°; N5-C6-C7-N8 -79°; hydrogen bond O4-H···N8 2.05 Å,0.0
2,C1-C2-C3-O4 -65°; C2-C3-O4-H31 -79°; C1-C2-N5-C6 164°; C2-N5-C6-C7 180°; N5-C6-C7-N8 102°,7.5
3,C1-C2-C3-O4 48°; C2-C3-O4-H31 79°; C1-C2-N5-C6 59°; C2-N5-C6-C7 173°; N5-C6-C7-N8 101°,10.2
4,C1-C2-C3-O4 48°; C2-C3-O4-H31 83°; C1-C2-N5-C6 54°; C2-N5-C6-C7 59°; N5-C6-C7-N8 41°,23.0
5,C1-C2-C3-O4 171°; C2-C3-O4-H31 -45°; C1-C2-N5-C6 102°; C2-N5-C6-C7 155°; N5-C6-C7-N8 97°; hydrogen bond O24-H···N8 1.83 Å,24.2

C[C@@H](CO)NNc1nc(N[C@]23CCC[C@H]2CCCCSC3)no1:

conformer,shape,energy above the lowest (kJ/mol)
1,C1-C2-C3-O4 60°; C2-C3-O4-H30 44°; C1-C2-N5-N6 161°; C2-N5-N6-C7 -87°; N5-N6-C7-N8 -166°,0.0
2,C1-C2-C3-O4 -61°; C2-C3-O4-H30 175°; C1-C2-N5-N6 -65°; C2-N5-N6-C7 -103°; N5-N6-C7-N8 16°,11.4
3,C1-C2-C3-O4 64°; C2-C3-O4-H30 177°; C1-C2-N5-N6 -45°; C2-N5-N6-C7 80°; N5-N6-C7-N8 -162°; hydrogen bond N6-H···O4 2.22 Å,12.7
4,C1-C2-C3-O4 -63°; C2-C3-O4-H30 -81°; C1-C2-N5-N6 178°; C2-N5-N6-C7 102°; N5-N6-C7-N8 164°,18.0
5,C1-C2-C3-O4 51°; C2-C3-O4-H30 172°; C1-C2-N5-N6 167°; C2-N5-N6-C7 -86°; N5-N6-C7-N8 -165°,24.1